Conformers, computed (isolated molecules, atoms numbered as in the SMILES, hydrogens last, ±0.4 kJ/mol)

C=C[C@@H](CN)S/C=C/OC(F)(F)F:

conformer: shape | ΔE (kJ/mol)
1: C1-C2-C3-C4 124°; C2-C3-C4-N5 -64°; C3-C4-N5-H20 56°; C2-C3-S6-C7 62°; C3-S6-C7-C8 127° | 0.0
2: C1-C2-C3-C4 127°; C2-C3-C4-N5 -174°; C3-C4-N5-H20 60°; C2-C3-S6-C7 67°; C3-S6-C7-C8 129° | 0.9
3: C1-C2-C3-C4 130°; C2-C3-C4-N5 -171°; C3-C4-N5-H20 -64°; C2-C3-S6-C7 67°; C3-S6-C7-C8 126° | 1.6
4: C1-C2-C3-C4 131°; C2-C3-C4-N5 57°; C3-C4-N5-H20 -172°; C2-C3-S6-C7 60°; C3-S6-C7-C8 128° | 3.6
5: C1-C2-C3-C4 126°; C2-C3-C4-N5 -64°; C3-C4-N5-H20 55°; C2-C3-S6-C7 62°; C3-S6-C7-C8 127° | 3.9

C=C[C@@H](CN)S/C=C/Oc1ccccc1:

1: C1-C2-C3-C4 125°; C2-C3-C4-N5 -64°; C3-C4-N5-H22 55°; C2-C3-S6-C7 62°; C3-S6-C7-C8 122° | 0.0
2: C1-C2-C3-C4 125°; C2-C3-C4-N5 -64°; C3-C4-N5-H22 54°; C2-C3-S6-C7 61°; C3-S6-C7-C8 115° | 0.8
3: C1-C2-C3-C4 124°; C2-C3-C4-N5 -67°; C3-C4-N5-H22 63°; C2-C3-S6-C7 60°; C3-S6-C7-C8 116° | 2.2
4: C1-C2-C3-C4 131°; C2-C3-C4-N5 57°; C3-C4-N5-H22 -175°; C2-C3-S6-C7 60°; C3-S6-C7-C8 117° | 4.7
5: C1-C2-C3-C4 12°; C2-C3-C4-N5 66°; C3-C4-N5-H22 -57°; C2-C3-S6-C7 166°; C3-S6-C7-C8 -105° | 9.1

C=C[C@@H](CN)S/C=C/c1ccc(Cl)cc1:

1: C1-C2-C3-C4 126°; C2-C3-C4-N5 -174°; C3-C4-N5-H22 61°; C2-C3-S6-C7 67°; C3-S6-C7-C8 151° | 0.0
2: C1-C2-C3-C4 122°; C2-C3-C4-N5 -66°; C3-C4-N5-H22 -177°; C2-C3-S6-C7 64°; C3-S6-C7-C8 151° | 0.2
3: C1-C2-C3-C4 126°; C2-C3-C4-N5 -170°; C3-C4-N5-H22 179°; C2-C3-S6-C7 68°; C3-S6-C7-C8 153° | 1.0
4: C1-C2-C3-C4 124°; C2-C3-C4-N5 61°; C3-C4-N5-H22 -61°; C2-C3-S6-C7 63°; C3-S6-C7-C8 152° | 2.9
5: C1-C2-C3-C4 -8°; C2-C3-C4-N5 -174°; C3-C4-N5-H22 -55°; C2-C3-S6-C7 -57°; C3-S6-C7-C8 170° | 3.3

C=C[C@@H](CN)S/C=C/c1ccc([N+](=O)[O-])cc1:

1: C1-C2-C3-C4 126°; C2-C3-C4-N5 -175°; C3-C4-N5-H24 60°; C2-C3-S6-C7 66°; C3-S6-C7-C8 156° | 0.0
2: C1-C2-C3-C4 127°; C2-C3-C4-N5 -171°; C3-C4-N5-H24 -65°; C2-C3-S6-C7 68°; C3-S6-C7-C8 158° | 0.7
3: C1-C2-C3-C4 -18°; C2-C3-C4-N5 -67°; C3-C4-N5-H24 68°; C2-C3-S6-C7 -63°; C3-S6-C7-C8 -149° | 2.1
4: C1-C2-C3-C4 112°; C2-C3-C4-N5 -68°; C3-C4-N5-H24 -176°; C2-C3-S6-C7 171°; C3-S6-C7-C8 152° | 3.5
5: C1-C2-C3-C4 120°; C2-C3-C4-N5 57°; C3-C4-N5-H24 58°; C2-C3-S6-C7 57°; C3-S6-C7-C8 -175° | 3.9

C=C[C@@H](CN)S/C=C/c1ccco1:

1: C1-C2-C3-C4 120°; C2-C3-C4-N5 -66°; C3-C4-N5-H20 63°; C2-C3-S6-C7 63°; C3-S6-C7-C8 -179° | 0.0
2: C1-C2-C3-C4 125°; C2-C3-C4-N5 -170°; C3-C4-N5-H20 -62°; C2-C3-S6-C7 69°; C3-S6-C7-C8 -179° | 0.9
3: C1-C2-C3-C4 116°; C2-C3-C4-N5 -66°; C3-C4-N5-H20 53°; C2-C3-S6-C7 174°; C3-S6-C7-C8 147° | 1.0
4: C1-C2-C3-C4 -8°; C2-C3-C4-N5 -173°; C3-C4-N5-H20 -56°; C2-C3-S6-C7 -55°; C3-S6-C7-C8 152° | 1.6
5: C1-C2-C3-C4 116°; C2-C3-C4-N5 -173°; C3-C4-N5-H20 180°; C2-C3-S6-C7 -60°; C3-S6-C7-C8 170° | 4.0

C=C[C@@H](CO)S/C=C/C=O:

1: C1-C2-C3-C4 -7°; C2-C3-C4-O5 -173°; C3-C4-O5-H17 -58°; C2-C3-S6-C7 -58°; C3-S6-C7-C8 -173° | 0.0
2: C1-C2-C3-C4 123°; C2-C3-C4-O5 -171°; C3-C4-O5-H17 -58°; C2-C3-S6-C7 71°; C3-S6-C7-C8 179° | 2.4
3: C1-C2-C3-C4 128°; C2-C3-C4-O5 54°; C3-C4-O5-H17 64°; C2-C3-S6-C7 51°; C3-S6-C7-C8 173° | 3.7
4: C1-C2-C3-C4 115°; C2-C3-C4-O5 178°; C3-C4-O5-H17 -73°; C2-C3-S6-C7 156°; C3-S6-C7-C8 175° | 4.9
5: C1-C2-C3-C4 125°; C2-C3-C4-O5 60°; C3-C4-O5-H17 175°; C2-C3-S6-C7 68°; C3-S6-C7-C8 168° | 6.5